Enthalpies of isomers of C5H11N3O3S (calculated, gas phase, 298.15 K, machine-learned potential, ±0.5 kcal/mol):

{"isomer": "C[S@](=O)[C@@H](N)C(=O)NCC(N)=O", "relative_enthalpy_kcal_per_mol": 0.0}
{"isomer": "C[S@](=O)CNC(=O)[C@@H](N)C(N)=O", "relative_enthalpy_kcal_per_mol": 0.8}
{"isomer": "CC(=O)N[C@H]1CN[C@@H]1S(N)(=O)=O", "relative_enthalpy_kcal_per_mol": 23.4}